Tautomeric equilibria (calculated, isolated molecules, 298.15 K, ±0.4 kcal/mol)

| tautomer A | tautomer B | ΔH (A to B) (kcal/mol) | ΔG (A to B) (kcal/mol) |
| --- | --- | --- | --- |
| CC(=O)CC(=N)C(=O)O | CC(O)=CC(=N)C(=O)O | -2.1 | -1.3 |
| CC(=O)CC(=N)C(=O)O | C=C(O)CC(=N)C(=O)O | 10.7 | 11.2 |
| CC(=O)CC(=N)C(=O)O | CC(=O)C=C(N)C(=O)O | -9.2 | -9.2 |
| CC(=O)CC(=N)C(=O)O | C=C(O)C=C(N)C(=O)O | 6.6 | 7.2 |
| CC(=O)C1SC1(N)F | CC(O)=C1SC1(N)F | 17.6 | 17.0 |
| CC(=O)C1SC1(N)F | C=C(O)C1SC1(N)F | 8.8 | 9.7 |
| O=C(F)CCCl | OC(F)=CCCl | 22.9 | 22.4 |